Deprotonation enthalpies (computed, gas phase, 298.15 K, machine-learned potential, ±0.5 kcal/mol):

CSC1COC(=O)C1B(O)O

ion formed             atom  deprotonation enthalpy (kcal/mol)
CSC1COC(=O)[C-]1B(O)O  C     336.5
CSC1COC(=O)C1B([O-])O  O     343.8

C#CCS(=O)(=O)NCC(=O)OC

ion formed                  atom  deprotonation enthalpy (kcal/mol)
C#CCS(=O)(=O)[N-]CC(=O)OC   N     338.8
C#C[CH-]S(=O)(=O)NCC(=O)OC  C     347.5
C#CCS(=O)(=O)N[CH-]C(=O)OC  C     350.2
[C-]#CCS(=O)(=O)NCC(=O)OC   C     359.4

CCC(Br)[N+](=O)[O-]

ion formed              atom  deprotonation enthalpy (kcal/mol)
CC[C-](Br)[N+](=O)[O-]  C     348.1

CN(C)c1nc(C(F)(F)F)c[nH]1

ion formed                 atom  deprotonation enthalpy (kcal/mol)
CN(C)c1nc(C(F)(F)F)c[n-]1  N     335.4

CS(=O)NC(=S)Nc1cccs1

ion formed               atom  deprotonation enthalpy (kcal/mol)
CS(=O)[N-]C(=S)Nc1cccs1  N     321.2
CS(=O)NC(=S)[N-]c1cccs1  N     325.1

C=CC(C#N)CC(C=C)OC(C)=O

ion formed                    atom  deprotonation enthalpy (kcal/mol)
C=C[C-](C#N)CC(C=C)OC(C)=O    C     350.2
C=CC(C#N)CC(C=C)OC([CH2-])=O  C     360.8

CNC1(C#N)CCSC1

ion formed         atom  deprotonation enthalpy (kcal/mol)
C[N-]C1(C#N)CCSC1  N     368.6

CC(=O)NC1COC(c2ccccc2)C1

ion formed                     atom  deprotonation enthalpy (kcal/mol)
CC(=O)[N-]C1COC(c2ccccc2)C1    N     352.4
[CH2-]C(=O)NC1COC(c2ccccc2)C1  C     371.9

C#CNC1(P(C)C)CCCS1

ion formed             atom  deprotonation enthalpy (kcal/mol)
C#C[N-]C1(P(C)C)CCCS1  N     348.2
[C-]#CNC1(P(C)C)CCCS1  C     375.5

C=CCc1cc(C(O)CN)sc1C(C)Cl

ion formed                    atom  deprotonation enthalpy (kcal/mol)
C=CCc1cc(C([O-])CN)sc1C(C)Cl  O     357.7